## Enthalpies of isomers (computed, isolated molecules, 298.15 K, ±0.2 kcal/mol)

### C9H10N2O2

| isomer | ΔH relative to the lowest isomer listed (kcal/mol) |
| --- | --- |
| C/N=C(/Cc1ccccc1)[N+](=O)[O-] | 0.0 |
| C/N=C(\Cc1ccccc1)[N+](=O)[O-] | 2.1 |

### C8H13NO4

| isomer | ΔH relative to the lowest isomer listed (kcal/mol) |
| --- | --- |
| CC(=O)N[C@@H]1CCC[C@H](C(=O)O)O1 | 0.0 |
| CC(=O)N[C@@H]1CCC[C@@H](C(=O)O)O1 | 1.6 |

### C13H19N7O

| isomer | ΔH relative to the lowest isomer listed (kcal/mol) |
| --- | --- |
| C=C[C@@H](Cc1nnco1)[C@@H](CN)c1ncnnc1N(C)C | 0.0 |
| C=C[C@@H](Cc1nnco1)[C@H](CN)c1ncnnc1N(C)C | 0.2 |